Interaction energies of CC(=O)[SiH2]CS and CSC, Si···S, calculated (gas phase, molecules kept rigid in the shapes that they have in contact, zero with the same shapes far apart, ±0.1 kcal/mol)

distance (Å): energy (kcal/mol)
- 3.28: -3.9
- 3.48: -6.7
- 3.68: -7.3
- 3.88: -6.9
- 4.08: -6.2
- 4.38: -4.8
- 4.68: -3.7
- 5.18: -2.3
- 5.68: -1.4
- 6.68: -0.6
- 7.68: -0.3
- 9.68: -0.1